A relaxed molecule: calculated positions (Å); atoms in the order of the SMILES, hydrogens last

17
C6H7F3O
O -2.236 -1.657 0.826
C -1.161 -1.237 0.135
C -0.204 -0.363 0.479
C 0.911 -0.032 -0.446
C 0.927 1.293 -1.166
C 0.687 0.024 -1.931
C -0.158 0.342 1.792
F -0.428 1.649 1.681
F -1.044 -0.149 2.691
F 1.048 0.249 2.362
H -2.231 -1.261 1.703
H -1.115 -1.705 -0.838
H 1.881 -0.392 -0.133
H 0.081 1.944 -1.012
H 1.878 1.789 -1.278
H -0.312 -0.148 -2.299
H 1.475 -0.348 -2.566

Bonds of each atom but hydrogen, with their lengths:
O1: C2 1.345, H11 0.962
C2: O1 1.345, C3 1.341, H12 1.081
C3: C2 1.341, C4 1.486, C7 1.491
C4: C3 1.486, C5 1.508, C6 1.503, H13 1.081
C5: C4 1.508, C6 1.501, H14 1.079, H15 1.078
C6: C4 1.503, C5 1.501, H16 1.078, H17 1.078
C7: C3 1.491, F8 1.339, F9 1.354, F10 1.337
F8: C7 1.339
F9: C7 1.354
F10: C7 1.337

Double bond: C2=C3

SMILES: O/C=C(/C1CC1)C(F)(F)F